**Tautomeric equilibria (calculated, gas phase, 298.15 K, ±1.8 kJ/mol)**

| tautomer A | tautomer B | ΔH (A to B) (kJ/mol) | ΔG (A to B) (kJ/mol) | B at equilibrium (%) |
| --- | --- | --- | --- | --- |
| O=C1C=CC=C(Br)C1 | Oc1cccc(Br)c1 | -72 | -68 | >99 |
| C=CC1=C(O)OC(O)C1 | C=CC1CC(O)OC1=O | -75 | -74 | >99 |
| CN(C)COC(O)C(=N)Br | CN(C)COC(=O)C(N)Br | -94 | -97 | >99 |
| CN(C)COC(O)=C(N)Br | CN(C)COC(=O)C(N)Br | -110 | -110 | >99 |